**Electron affinities of radicals (calculated, gas phase, 298.15 K, from a machine-learned potential, ±2 kJ/mol)**

radical: anion; electron affinity (kJ/mol)
- CC(C)c1nc2ccc([S])cc2[nH]1: CC(C)c1nc2ccc([S-])cc2[nH]1; 216
- CC(C)C1=Nc2ccc(S)cc2[N]1: CC(C)c1nc2ccc(S)cc2[n-]1; 306
- [CH2]S(=O)(=O)CC=CC(=O)CN: [CH2-]S(=O)(=O)CC=CC(=O)CN; 256
- CS(=O)(=O)[CH]C=CC(=O)CN: CS(=O)(=O)[CH-]C=CC(=O)CN; 283
- CS(=O)(=O)CC=CC(=O)[CH]N: CS(=O)(=O)CC=CC(=O)[CH-]N; 192
- CS(=O)(=O)CC=CC(=O)C[NH]: CS(=O)(=O)CC=CC(=O)C[NH-]; 212
- [C]#Cc1cccc(CCC(C)=O)c1: [C-]#Cc1cccc(CCC(C)=O)c1; 318
- C#Cc1cccc(C[CH]C(C)=O)c1: C#Cc1cccc(C[CH-]C(C)=O)c1; 199
- C#Cc1cccc(CCC([CH2])=O)c1: C#Cc1cccc(CCC([CH2-])=O)c1; 207